Conformers of C=Cc1cc(C=O)nc(Cl)n1 (calculated, isolated molecules, atoms numbered as in the SMILES, hydrogens last, ±0.004 eV):

conformer  shape                                 ΔE (eV)
1          C1-C2-C3-C4 180°; C4-C5-C6-O7 0°      0.000
2          C1-C2-C3-C4 11°; C4-C5-C6-O7 0°       0.034
3          C1-C2-C3-C4 -180°; C4-C5-C6-O7 -179°  0.189
4          C1-C2-C3-C4 -3°; C4-C5-C6-O7 177°     0.221

16
C=Cc1cc(C=O)nc(Cl)n1 conformer 1, 0.000 eV
C -1.54 -0.22 2.73
C -1.26 -0.74 1.53
C -0.35 -0.09 0.57
C -0.09 -0.67 -0.67
C 0.78 0.01 -1.51
C 1.13 -0.52 -2.86
O 0.68 -1.55 -3.30
N 1.35 1.17 -1.18
C 1.02 1.62 0.03
Cl 1.75 3.11 0.49
N 0.22 1.07 0.92
H -2.21 -0.73 3.40
H -1.09 0.71 3.04
H -1.70 -1.67 1.21
H -0.53 -1.61 -0.98
H 1.83 0.12 -3.43

16
C=Cc1cc(C=O)nc(Cl)n1 conformer 2, 0.034 eV
C 1.69 2.24 -0.79
C 0.41 1.92 -0.98
C -0.21 0.68 -0.50
C 0.39 -0.20 0.39
C -0.33 -1.33 0.74
C 0.22 -2.34 1.69
O 1.31 -2.24 2.21
N -1.55 -1.59 0.27
C -2.03 -0.68 -0.57
Cl -3.60 -0.99 -1.20
N -1.45 0.43 -0.98
H 2.38 1.60 -0.26
H 2.09 3.17 -1.18
H -0.25 2.57 -1.54
H 1.37 -0.04 0.81
H -0.45 -3.19 1.88

16
C=Cc1cc(C=O)nc(Cl)n1 conformer 3, 0.189 eV
C -1.76 2.57 -0.34
C -0.92 1.68 -0.87
C -0.37 0.55 -0.11
C 0.51 -0.36 -0.70
C 0.99 -1.39 0.08
C 1.93 -2.39 -0.51
O 2.39 -3.32 0.09
N 0.64 -1.53 1.37
C -0.19 -0.61 1.82
Cl -0.66 -0.77 3.47
N -0.72 0.42 1.17
H -2.07 2.49 0.69
H -2.15 3.38 -0.94
H -0.61 1.75 -1.91
H 0.80 -0.26 -1.74
H 2.18 -2.20 -1.57

16
C=Cc1cc(C=O)nc(Cl)n1 conformer 4, 0.221 eV
C 2.64 0.60 1.07
C 1.87 1.12 0.11
C 0.53 0.64 -0.25
C -0.08 -0.47 0.33
C -1.35 -0.80 -0.12
C -2.05 -1.98 0.47
O -3.17 -2.31 0.19
N -1.99 -0.10 -1.07
C -1.31 0.93 -1.55
Cl -2.08 1.85 -2.78
N -0.09 1.34 -1.21
H 3.61 1.02 1.29
H 2.32 -0.24 1.67
H 2.21 1.97 -0.47
H 0.40 -1.06 1.09
H -1.45 -2.53 1.22